# Reaction enthalpies from bond strengths, calculated (isolated molecules, 298.15 K, bond dissociation enthalpies in kcal/mol, ±0.5 kcal/mol)

NCc1ccc(C(=O)O)nn1 + water, O -> O=C(O)c1ccc(O)nn1 + methylamine, CN: ΔH 4.6 kcal/mol
  broken: C-C in NCc1ccc(C(=O)O)nn1 95.9, O-H in water, O 118.6
  formed: C-O in O=C(O)c1ccc(O)nn1 117.2, C-H in methylamine, CN 92.7

NCc1ccc(C(N)=O)nn1 + hydrogen peroxide, OO -> NCc1ccc(C(=O)O)nn1 + hydroxylamine, NO: ΔH -20.9 kcal/mol
  broken: C-N in NCc1ccc(C(N)=O)nn1 105.9, O-O in hydrogen peroxide, OO 50.1
  formed: C-O in NCc1ccc(C(=O)O)nn1 113.3, N-O in hydroxylamine, NO 63.6

NCc1ccc(C=O)nn1 + hydrogen, [H][H] -> Cc1ccc(C=O)nn1 + ammonia, N: ΔH -19.3 kcal/mol
  broken: C-N in NCc1ccc(C=O)nn1 75.0, H-H in hydrogen, [H][H] 104.1
  formed: C-H in Cc1ccc(C=O)nn1 91.2, N-H in ammonia, N 107.2